Relaxed molecules: computed positions (pm); atoms in no particular order

{"atoms": ["H", "C", "H", "C", "C", "H", "O", "H", "H", "H", "C", "H", "H"],
 "positions": [[174.8, -74.3, 28.0], [25.5, 70.8, 76.2], [-58.5, 262.3, 104.8], [-16.1, -147.3, -36.0], [83.0, -33.3, -14.6], [11.9, 42.5, 180.1], [-133.9, -103.5, -100.9], [27.5, -223.3, -100.5], [-39.8, -194.1, 60.0], [-164.7, -24.9, -54.8], [-14.5, 191.4, 36.0], [107.4, 10.9, -111.3], [-2.4, 222.7, -66.9]]}

Bonds of each atom but hydrogen, with their lengths:
C2: C5 149.6, H6 108.5, C11 133.3
C4: C5 152.6, O7 141.4, H8 108.8, H9 109.4
C5: H1 109.2, C2 149.6, C4 152.6, H12 109.1
O7: C4 141.4, H10 96.2
C11: C2 133.3, H3 108.1, H13 108.2

Double bond: C2=C11

SMILES: C=CCCO

Atoms in the order of the SMILES: C11, C2, C5, C4, O7

{"atoms": ["C", "H", "H", "N", "O", "H", "H", "H", "C", "C", "H", "C", "H", "H", "H", "C", "H", "Cl", "O", "H", "C", "H"],
 "positions": [[13.8, 183.1, -35.7], [-23.1, -65.4, 258.6], [-29.7, 240.2, -118.1], [-3.3, -78.6, 160.4], [43.1, -248.8, -72.7], [-105.4, -266.7, 141.8], [215.1, 257.1, -62.8], [87.3, -123.8, 154.9], [-103.6, -165.7, 99.5], [-77.6, -178.7, -49.7], [-61.4, 178.3, 43.0], [-79.0, -42.6, -120.4], [111.6, -183.5, -92.4], [-74.4, -60.0, -228.0], [-202.0, -121.2, 114.7], [139.7, 249.6, 14.7], [-172.0, 9.4, -98.1], [103.8, 415.5, 70.1], [153.7, 2.0, -101.9], [-158.0, -239.2, -92.3], [40.2, 43.3, -84.8], [180.9, 195.6, 99.2]]}

Bonds of each atom but hydrogen, with their lengths:
C1: H3 109.3, H11 109.0, C16 151.0, C21 150.5
N4: H2 101.0, H8 101.4, C9 146.1
O5: C10 141.5, H13 96.7
C9: N4 146.1, H6 109.5, C10 152.0, H15 109.1
C10: O5 141.5, C9 152.0, C12 153.4, H20 109.3
C12: C10 153.4, H14 109.1, H17 108.9, C21 151.2
C16: C1 151.0, H7 108.4, Cl18 178.6, H22 108.4
Cl18: C16 178.6
O19: C21 122.0
C21: C1 150.5, C12 151.2, O19 122.0

Double bond: O19=C21

SMILES: NC[C@H](O)CC(=O)CCCl

Atoms in the order of the SMILES: N4, C9, C10, O5, C12, C21, O19, C1, C16, Cl18

{"atoms": ["O", "H", "H", "H", "H", "H", "C", "H", "C", "C", "H", "C", "H", "H", "H", "H", "C", "H", "C", "C"],
 "positions": [[-24.1, 370.8, 123.4], [-217.9, -78.8, 26.2], [40.0, -199.4, -216.0], [133.5, -197.5, 78.7], [39.5, -24.1, -240.8], [-102.6, 324.8, 153.9], [84.3, 279.4, 129.8], [-27.2, -189.4, 151.3], [-11.0, -86.5, -39.1], [-161.7, -89.9, -66.4], [116.1, 264.2, 233.2], [26.7, -199.2, 57.3], [1.8, -295.7, 12.9], [-188.6, -185.2, -112.2], [-190.4, -9.5, -134.0], [166.5, 326.8, 76.6], [53.3, 149.8, 69.1], [172.9, -100.4, -153.7], [65.4, -103.5, -170.8], [23.9, 42.9, 20.9]]}

Bonds of each atom but hydrogen, with their lengths:
O1: H6 96.0, C7 141.9
C7: O1 141.9, H11 109.2, H16 108.8, C17 146.4
C9: C10 153.2, C12 153.0, C19 153.2, C20 146.8
C10: H2 108.9, C9 153.2, H14 109.1, H15 108.9
C12: H4 108.9, H8 108.8, C9 153.0, H13 109.1
C17: C7 146.4, C20 120.9
C19: H3 109.0, H5 109.0, C9 153.2, H18 108.9
C20: C9 146.8, C17 120.9

Triple bond: C17#C20

SMILES: CC(C)(C)C#CCO

Atoms in the order of the SMILES: C12, C9, C19, C10, C20, C17, C7, O1

{"atoms": ["H", "H", "H", "C", "H", "H", "C", "H", "C", "C", "H", "C", "C", "O", "H", "H", "H", "H", "H", "C", "H", "O", "C", "O", "C", "C", "O", "H", "C", "H", "C", "H"],
 "positions": [[-262.9, -322.2, 417.0], [229.4, 550.2, -338.3], [-134.4, -428.0, 479.8], [-76.4, -96.1, -120.2], [-156.4, 142.3, -15.4], [199.3, 195.0, -354.9], [72.7, 58.6, -248.7], [-70.7, 368.7, -71.5], [-31.4, 280.7, -120.3], [69.3, 296.6, -215.7], [116.5, -107.5, 248.0], [-27.4, 41.3, -154.0], [-42.3, -127.9, 111.4], [-140.2, -62.2, 136.4], [109.1, -266.4, 171.6], [-98.0, -161.1, 369.4], [-61.6, -164.1, -203.6], [180.4, 408.0, -432.8], [113.6, -27.8, -299.5], [121.8, 185.1, -280.5], [-241.0, -485.3, 349.6], [-102.1, -351.5, 290.0], [-189.5, -398.7, 389.9], [0.7, -155.0, -12.7], [211.5, 443.3, -334.4], [49.2, -187.1, 215.6], [109.3, 424.4, -238.6], [303.3, 392.1, -304.9], [-79.1, 154.4, -90.0], [37.9, -266.3, 415.4], [-29.6, -238.7, 333.5], [-181.1, -95.2, -91.1]]}

Bonds of each atom but hydrogen, with their lengths:
C4: C12 149.7, H17 108.6, O24 144.8, H32 108.7
C7: C12 138.9, H19 108.3, C20 139.4
C9: H8 108.0, C10 139.6, C29 138.4
C10: C9 139.6, C20 139.2, O27 135.9
C12: C4 149.7, C7 138.9, C29 139.9
C13: O14 120.5, O24 134.1, C26 150.8
O14: C13 120.5
C20: H6 107.9, C7 139.4, C10 139.2
O22: C23 140.9, C31 141.0
C23: H1 109.4, H3 109.4, H21 108.5, O22 140.9
O24: C4 144.8, C13 134.1
C25: H2 108.5, H18 109.1, O27 141.3, H28 109.2
C26: H11 109.2, C13 150.8, H15 108.7, C31 150.9
O27: C10 135.9, C25 141.3
C29: H5 108.1, C9 138.4, C12 139.9
C31: H16 109.5, O22 141.0, C26 150.9, H30 109.7

Double bond: C13=O14
Aromatic bonds: C7:C12, C7:C20, C9:C10, C9:C29, C10:C20, C12:C29

SMILES: COCCC(=O)OCc1ccc(OC)cc1

Atoms in the order of the SMILES: C23, O22, C31, C26, C13, O14, O24, C4, C12, C29, C9, C10, O27, C25, C20, C7

{"atoms": ["C", "Cl", "C", "H", "C", "C", "S", "H", "C", "H", "H", "C", "H", "C", "H", "H", "O", "C", "H", "C", "H", "C", "H", "H", "H", "N", "H", "H", "C"],
 "positions": [[-190.8, -316.4, -97.8], [-54.5, -530.0, -4.5], [271.3, 65.4, 15.8], [370.2, 70.9, 61.2], [-91.0, -146.4, 98.4], [-218.6, 49.2, 2.2], [-153.4, 183.7, -231.7], [205.9, 6.6, 81.2], [-120.8, 128.0, -81.6], [76.7, 308.5, -106.3], [120.9, 152.4, -180.4], [106.7, 205.7, -86.7], [-297.0, -144.9, -169.7], [211.3, 276.2, 116.9], [-216.6, 89.0, 103.7], [16.5, -318.7, 170.6], [-6.0, 140.8, -17.3], [-179.8, -96.7, 3.2], [310.0, 284.4, 162.2], [-51.9, -279.8, 96.6], [-318.1, 62.1, -39.3], [-228.7, -182.8, -94.7], [-229.1, -383.4, -173.3], [-51.9, -80.4, 174.7], [143.5, 229.9, 189.5], [221.7, 200.1, -6.4], [280.2, 13.8, -79.6], [175.2, 376.5, 94.7], [-102.3, -363.7, -1.8]]}

Bonds of each atom but hydrogen, with their lengths:
C1: C22 138.9, H23 108.0, C29 138.9
Cl2: C29 173.1
C3: H4 109.0, H8 109.6, N26 145.2, H27 108.8
C5: C18 139.4, C20 139.0, H24 108.2
C6: C9 151.0, H15 109.0, C18 151.0, H21 108.6
S7: C9 163.4
C9: C6 151.0, S7 163.4, O17 132.2
C12: H10 108.9, H11 108.7, O17 147.4, N26 140.4
C14: H19 108.9, H25 109.6, N26 145.3, H28 108.9
O17: C9 132.2, C12 147.4
C18: C5 139.4, C6 151.0, C22 139.2
C20: C5 139.0, H16 108.0, C29 138.8
C22: C1 138.9, H13 108.3, C18 139.2
N26: C3 145.2, C12 140.4, C14 145.3
C29: C1 138.9, Cl2 173.1, C20 138.8

Double bond: S7=C9
Aromatic bonds: C1:C22, C1:C29, C5:C18, C5:C20, C18:C22, C20:C29

SMILES: CN(C)COC(=S)Cc1ccc(Cl)cc1

Atoms in the order of the SMILES: C14, N26, C3, C12, O17, C9, S7, C6, C18, C22, C1, C29, Cl2, C20, C5

{"atoms": ["N", "H", "O", "H", "O", "H", "C", "C", "H", "C", "N", "C", "C", "H", "H", "H", "H", "O", "H", "C", "H"],
 "positions": [[233.1, 361.3, -38.6], [-278.3, -286.6, 31.6], [34.2, 8.9, -88.0], [-86.9, -163.5, 236.5], [364.3, 294.5, -212.1], [-293.9, -126.7, 102.0], [192.9, 148.9, -144.2], [-139.9, -247.5, 191.9], [-193.5, -127.4, -130.0], [-134.8, -146.1, -39.8], [95.6, 132.4, -64.1], [272.1, 275.6, -135.1], [-221.7, -202.5, 71.7], [-66.7, -322.8, 163.1], [282.0, 448.2, -29.0], [222.7, 76.8, -219.5], [-203.9, -290.9, 268.5], [-105.3, 59.3, 84.7], [-55.9, -215.7, -68.2], [-71.5, -14.8, -2.2], [155.3, 338.8, 20.7]]}

Bonds of each atom but hydrogen, with their lengths:
N1: C12 134.8, H15 100.2, H21 100.4
O3: N11 140.0, C20 138.2
O5: C12 121.6
C7: N11 127.1, C12 149.7, H16 108.4
C8: H4 108.9, C13 152.2, H14 108.9, H17 108.8
C10: H9 109.2, C13 152.2, H19 109.0, C20 150.5
N11: O3 140.0, C7 127.1
C12: N1 134.8, O5 121.6, C7 149.7
C13: H2 109.0, H6 109.0, C8 152.2, C10 152.2
O18: C20 119.1
C20: O3 138.2, C10 150.5, O18 119.1

Double bonds: O5=C12, C7=N11, O18=C20

SMILES: CCCC(=O)O/N=C/C(N)=O

Atoms in the order of the SMILES: C8, C13, C10, C20, O18, O3, N11, C7, C12, N1, O5